## Computed proton affinities (isolated molecules, 298.15 K, ±2 kJ/mol)

### O=CC(O)C(=O)OCC(=O)O

| ion formed | atom | proton affinity (kJ/mol) |
| --- | --- | --- |
| O=CC(O)C(=O)OCC(O)=[OH+] | O | 835.8 |
| O=CC(O)C(=[OH+])OCC(=O)O | O | 826.4 |
| O=CC([OH2+])C(=O)OCC(=O)O | O | 820.2 |
| O=C(O)COC(=O)C(O)C=[OH+] | O | 819.4 |
| O=CC(O)C(=O)[OH+]CC(=O)O | O | 759.5 |

### O=CC(O)C(=O)OCC(F)(F)F

| ion formed | atom | proton affinity (kJ/mol) |
| --- | --- | --- |
| O=CC(O)C(=[OH+])OCC(F)(F)F | O | 793.5 |
| O=C(OCC(F)(F)F)C(O)C=[OH+] | O | 782.8 |
| O=CC([OH2+])C(=O)OCC(F)(F)F | O | 776.8 |

### O=CC(O)C(=O)OCC1CC1

| ion formed | atom | proton affinity (kJ/mol) |
| --- | --- | --- |
| O=CC(O)C(=[OH+])OCC1CC1 | O | 844.7 |
| O=CC([OH2+])C(=O)OCC1CC1 | O | 812.0 |
| O=CC(O)C(=O)[OH+]CC1CC1 | O | 789.7 |

### O=CC(O)C(=O)OCCO

| ion formed | atom | proton affinity (kJ/mol) |
| --- | --- | --- |
| O=CC(O)C(=[OH+])OCCO | O | 837.6 |
| O=CC(O)C(=O)OCC[OH2+] | O | 828.3 |
| O=CC([OH2+])C(=O)OCCO | O | 813.5 |
| O=C(OCCO)C(O)C=[OH+] | O | 801.8 |
| O=CC(O)C(=O)[OH+]CCO | O | 771.2 |

### O=CC(O)C(=O)OCCl

| ion formed | atom | proton affinity (kJ/mol) |
| --- | --- | --- |
| O=CC(O)C(=[OH+])OCCl | O | 801.4 |
| O=C(OCCl)C(O)C=[OH+] | O | 785.8 |
| O=CC([OH2+])C(=O)OCCl | O | 781.4 |
| O=CC(O)C(=O)[OH+]CCl | O | 728.9 |

### O=CC(O)C(=O)OCF

| ion formed | atom | proton affinity (kJ/mol) |
| --- | --- | --- |
| O=CC(O)C(=[OH+])OCF | O | 797.0 |
| O=C(OCF)C(O)C=[OH+] | O | 783.9 |
| O=CC([OH2+])C(=O)OCF | O | 778.9 |
| O=CC(O)C(=O)[OH+]CF | O | 725.3 |

### O=CC(O)C(=O)OC[N+](=O)[O-]

| ion formed | atom | proton affinity (kJ/mol) |
| --- | --- | --- |
| O=C(OC[N+](=O)[O-])C(O)C=[OH+] | O | 783.8 |
| O=CC(O)C(=[OH+])OC[N+](=O)[O-] | O | 777.3 |
| O=CC([OH2+])C(=O)OC[N+](=O)[O-] | O | 769.2 |

### O=CCOC(=O)C(O)C(=O)O

| ion formed | atom | proton affinity (kJ/mol) |
| --- | --- | --- |
| O=CCOC(=O)C(O)C(O)=[OH+] | O | 846.9 |
| O=CCOC(=[OH+])C(O)C(=O)O | O | 831.0 |
| O=CCOC(=O)C([OH2+])C(=O)O | O | 818.0 |
| O=CCOC(=O)C(O)C(=O)[OH2+] | O | 761.7 |
| O=CC[OH+]C(=O)C(O)C(=O)O | O | 760.2 |